# Reaction enthalpies from bond strengths, computed (gas phase, 298.15 K, bond dissociation enthalpies in kJ/mol, ±2 kJ/mol)

OCc1cc2ccc(F)cc2o1 + methane, C -> ethanol, CCO + Fc1ccc2ccoc2c1; broken C-C in OCc1cc2ccc(F)cc2o1 453, C-H in methane, C 438; formed C-C in ethanol, CCO 364, C-H in Fc1ccc2ccoc2c1 501; ΔH 891 - 865 = 26 kJ/mol